Relaxed molecules, calculated positions (Å). Atoms in no particular order

{"atoms": ["C", "C", "H", "C", "C", "H", "H", "C", "H", "H", "C", "H", "H", "C", "H", "H", "H", "H", "H", "S", "C", "O"],
 "positions": [[0.721, -2.522, 0.128], [0.521, 0.817, 1.814], [-0.308, -1.099, -3.344], [-0.675, -0.477, -0.137], [-0.171, 2.165, 2.114], [-1.312, -0.968, 0.604], [0.114, 0.016, 2.435], [0.636, -1.631, -3.266], [0.465, 3.004, 1.838], [1.607, 0.776, 1.849], [-1.186, 1.841, 0.996], [-1.298, -0.285, -1.014], [1.244, -1.408, -4.141], [0.446, -1.409, -0.525], [-0.557, 2.327, 3.118], [0.463, -2.702, -3.209], [0.484, 1.32, -0.3], [-2.059, 1.323, 1.395], [-1.518, 2.651, 0.349], [1.574, -1.065, -1.828], [-0.163, 0.831, 0.43], [0.973, -3.504, 0.696]]}

Bonds of each atom but hydrogen, with their lengths:
C1: C14 1.319, O22 1.162
C2: C5 1.545, H7 1.092, H10 1.087, C21 1.544
C4: H6 1.094, H12 1.093, C14 1.509, C21 1.515
C5: C2 1.545, H9 1.088, C11 1.544, H15 1.088
C8: H3 1.086, H13 1.089, H16 1.086, S20 1.808
C11: C5 1.544, H18 1.091, H19 1.089, C21 1.545
C14: C1 1.319, C4 1.509, S20 1.757
S20: C8 1.808, C14 1.757
C21: C2 1.544, C4 1.515, C11 1.545, H17 1.091
O22: C1 1.162

Double bonds: C1=C14, C1=O22

SMILES: CSC(=C=O)CC1CCC1

Atoms in the order of the SMILES: C8, S20, C14, C1, O22, C4, C21, C11, C5, C2

{"atoms": ["H", "H", "C", "C", "C", "H", "H", "C", "C", "N", "C", "C", "C", "F", "O", "H", "O", "C", "H", "H", "H"],
 "positions": [[1.429, -1.081, -2.195], [-1.815, 2.697, 1.19], [-0.109, 0.086, -0.176], [-0.375, 1.186, 0.638], [1.754, -1.149, 0.955], [-3.078, -0.024, -1.844], [-0.889, -1.193, -1.719], [1.207, -0.591, -0.129], [-1.594, 1.846, 0.564], [1.109, -1.252, 2.254], [-2.31, 0.302, -1.159], [1.998, -0.59, -1.405], [-2.541, 1.385, -0.331], [-3.724, 2.014, -0.403], [1.874, -1.353, 3.208], [0.374, 1.526, 1.339], [-0.109, -1.254, 2.33], [-1.08, -0.338, -1.083], [2.95, -1.101, -1.291], [2.176, 0.435, -1.729], [2.753, -1.552, 0.985]]}

Bonds of each atom but hydrogen, with their lengths:
C3: C4 1.394, C8 1.481, C18 1.395
C4: C3 1.394, C9 1.388, H16 1.081
C5: C8 1.336, N10 1.454, H21 1.078
C8: C3 1.481, C5 1.336, C12 1.501
C9: H2 1.079, C4 1.388, C13 1.382
N10: C5 1.454, O15 1.227, O17 1.220
C11: H6 1.080, C13 1.383, C18 1.389
C12: H1 1.090, C8 1.501, H19 1.086, H20 1.090
C13: C9 1.382, C11 1.383, F14 1.342
F14: C13 1.342
O15: N10 1.227
O17: N10 1.220
C18: C3 1.395, H7 1.083, C11 1.389

Double bonds: C5=C8, N10=O17
Aromatic bonds: C3:C4, C3:C18, C4:C9, C9:C13, C11:C13, C11:C18

SMILES: C/C(=C/[N+](=O)[O-])c1ccc(F)cc1

Atoms in the order of the SMILES: C12, C8, C5, N10, O17, O15, C3, C18, C11, C13, F14, C9, C4

{"atoms": ["C", "C", "H", "H", "C", "C", "H", "H", "H", "C", "H", "O", "H", "C", "C", "O", "C", "H", "H", "H", "H", "H", "H", "C", "H", "H", "C", "H", "O"],
 "positions": [[0.442, 2.859, -1.119], [1.142, 0.574, -0.367], [1.757, 4.152, -2.317], [1.854, -1.4, 0.102], [1.863, -0.704, -0.733], [-0.473, -0.208, 1.182], [1.594, 1.034, 0.51], [-1.491, -2.178, 2.696], [-2.259, -2.914, -0.198], [0.92, 4.141, -1.63], [-3.134, -2.175, 2.056], [0.383, -0.379, 2.012], [2.899, -0.484, -0.991], [-2.088, -1.996, 1.803], [1.092, 1.567, -1.512], [1.24, 3.722, -0.301], [-0.578, -3.696, 0.766], [-2.294, 0.12, 2.192], [-0.592, 2.793, -0.799], [2.113, 1.77, -1.838], [0.243, 4.982, -1.692], [0.048, -3.712, 1.649], [1.382, -1.174, -1.591], [-1.93, -0.527, 1.393], [-0.292, -4.331, -0.061], [0.552, 1.12, -2.35], [-1.658, -2.92, 0.706], [-2.491, -0.31, 0.486], [-0.24, 0.277, -0.05]]}

Bonds of each atom but hydrogen, with their lengths:
C1: C10 1.461, C15 1.499, O16 1.432, H19 1.084
C2: C5 1.512, H7 1.089, C15 1.516, O29 1.449
C5: C2 1.512, H4 1.087, H13 1.090, H23 1.090
C6: O12 1.205, C24 1.506, O29 1.344
C10: C1 1.461, H3 1.083, O16 1.430, H21 1.081
O12: C6 1.205
C14: H8 1.089, H11 1.091, C24 1.533, C27 1.497
C15: C1 1.499, C2 1.516, H20 1.091, H26 1.093
O16: C1 1.432, C10 1.430
C17: H22 1.083, H25 1.081, C27 1.331
C24: C6 1.506, C14 1.533, H18 1.091, H28 1.088
C27: H9 1.086, C14 1.497, C17 1.331
O29: C2 1.449, C6 1.344

Double bonds: C6=O12, C17=C27

SMILES: C=CCCC(=O)O[C@@H](C)C[C@@H]1CO1

Atoms in the order of the SMILES: C17, C27, C14, C24, C6, O12, O29, C2, C5, C15, C1, C10, O16

{"atoms": ["H", "C", "H", "H", "O", "C", "H", "C", "O", "H", "C", "C", "H", "H", "B", "C", "H", "O", "H"],
 "positions": [[1.345, 2.832, -0.017], [-1.917, -1.163, 0.85], [-0.825, 0.128, -1.568], [1.366, -1.362, 1.116], [1.946, 2.316, -0.553], [0.548, -1.152, 0.425], [-1.028, 1.696, -0.793], [-0.717, -1.75, 0.96], [-3.163, 0.68, 0.081], [3.169, 0.661, -1.736], [-2.09, 0.108, 0.123], [0.422, 0.352, 0.186], [0.817, -1.653, -0.509], [-2.811, -1.603, 1.268], [1.662, 0.979, -0.565], [-0.87, 0.635, -0.599], [-0.643, -2.709, 1.461], [2.473, 0.167, -1.295], [0.316, 0.84, 1.164]]}

Bonds of each atom but hydrogen, with their lengths:
C2: C8 1.340, C11 1.474, H14 1.081
O5: H1 0.956, B15 1.367
C6: H4 1.091, C8 1.498, C12 1.528, H13 1.093
C8: C2 1.340, C6 1.498, H17 1.085
O9: C11 1.217
C11: C2 1.474, O9 1.217, C16 1.512
C12: C6 1.528, B15 1.579, C16 1.538, H19 1.098
B15: O5 1.367, C12 1.579, O18 1.360
C16: H3 1.095, H7 1.090, C11 1.512, C12 1.538
O18: H10 0.961, B15 1.360

Double bonds: C2=C8, O9=C11

SMILES: O=C1C=CC[C@@H](B(O)O)C1

Atoms in the order of the SMILES: O9, C11, C2, C8, C6, C12, B15, O5, O18, C16

{"atoms": ["C", "C", "H", "C", "H", "H", "H", "H", "H", "H", "H", "S", "H", "H", "H", "C", "H", "C", "H", "C", "H", "C", "C", "C", "C"],
 "positions": [[-0.186, -1.66, -0.379], [0.44, -0.315, -0.549], [-1.866, -1.26, -1.641], [1.081, 0.35, 0.419], [1.168, -0.103, 1.402], [0.004, -2.028, 0.634], [2.54, 1.924, 2.26], [0.287, -2.366, -1.069], [-2.063, -3.539, 0.378], [-2.258, -1.164, 1.383], [-3.295, -3.125, -0.812], [1.661, 2.583, -1.162], [-3.508, -0.817, 0.188], [-1.721, -3.723, -1.343], [3.459, 4.263, 1.464], [-1.697, -1.669, -0.639], [-2.098, 0.238, 0.326], [2.393, 2.33, 1.271], [2.809, 4.731, -1.037], [2.89, 3.59, 0.842], [0.352, 0.139, -1.534], [-2.433, -0.797, 0.369], [2.567, 3.857, -0.457], [1.702, 1.658, 0.294], [-2.225, -3.096, -0.607]]}

Bonds of each atom but hydrogen, with their lengths:
C1: C2 1.493, H6 1.094, H8 1.095, C16 1.533
C2: C1 1.493, C4 1.338, H21 1.088
C4: C2 1.338, H5 1.086, C24 1.453
S12: C23 1.715, C24 1.725
C16: C1 1.533, H3 1.095, C22 1.523, C25 1.522
C18: H7 1.079, C20 1.421, C24 1.372
C20: H15 1.079, C18 1.421, C23 1.365
C22: H10 1.092, H13 1.090, C16 1.523, H17 1.089
C23: S12 1.715, H19 1.076, C20 1.365
C24: C4 1.453, S12 1.725, C18 1.372
C25: H9 1.092, H11 1.090, H14 1.090, C16 1.522

Double bond: C2=C4
Aromatic bonds: S12:C23, S12:C24, C18:C20, C18:C24, C20:C23

SMILES: CC(C)C/C=C/c1cccs1

Atoms in the order of the SMILES: C22, C16, C25, C1, C2, C4, C24, C18, C20, C23, S12

{"atoms": ["C", "H", "H", "O", "H", "H", "O", "O", "H", "C", "O", "N"],
 "positions": [[1.055, 1.125, 0.72], [0.656, 1.551, -1.046], [0.992, -0.704, 1.906], [1.722, 1.182, 1.711], [-1.984, -0.157, -0.986], [-1.442, -1.735, -0.351], [1.192, 1.919, -0.331], [0.06, -0.355, -0.701], [-1.099, -1.299, -2.043], [-1.208, -0.92, -1.032], [0.094, -0.808, 1.549], [-0.038, 0.203, 0.604]]}

Bonds of each atom but hydrogen, with their lengths:
C1: O4 1.196, O7 1.324, N12 1.435
O4: C1 1.196
O7: C1 1.324, H2 0.966
O8: C10 1.427, N12 1.423
C10: H5 1.089, H6 1.088, O8 1.427, H9 1.085
O11: H3 0.972, N12 1.390
N12: C1 1.435, O8 1.423, O11 1.390

Double bond: C1=O4

SMILES: CON(O)C(=O)O

Atoms in the order of the SMILES: C10, O8, N12, O11, C1, O4, O7

{"atoms": ["H", "H", "N", "H", "H", "H", "H", "C", "H", "H", "H", "C", "C", "C", "C", "C", "C", "C", "C", "H", "H", "H", "H"],
 "positions": [[-1.893, 0.553, -1.261], [4.017, -1.0, -1.452], [0.739, 2.77, -0.488], [-4.042, 0.477, 1.506], [-0.148, -1.572, 0.027], [-2.365, 2.643, 0.132], [0.348, -0.631, -1.371], [1.827, -0.721, 0.192], [-4.262, 2.308, 1.614], [-0.366, 0.504, 1.37], [1.841, -0.711, 1.287], [3.584, -1.932, -1.114], [-1.869, 0.514, -0.169], [-2.672, 1.639, 0.404], [2.524, -1.947, -0.307], [-0.399, 0.532, 0.277], [-3.711, 1.467, 1.219], [0.376, -0.664, -0.281], [0.24, 1.788, -0.135], [4.048, -2.848, -1.452], [2.362, 0.168, -0.145], [2.116, -2.901, 0.012], [-2.3, -0.44, 0.136]]}

Bonds of each atom but hydrogen, with their lengths:
N3: C19 1.157
C8: H11 1.095, C15 1.496, C18 1.527, H21 1.091
C12: H2 1.082, C15 1.332, H20 1.081
C13: H1 1.093, C14 1.496, C16 1.536, H23 1.090
C14: H6 1.085, C13 1.496, C17 1.332
C15: C8 1.496, C12 1.332, H22 1.086
C16: H10 1.094, C13 1.536, C18 1.530, C19 1.468
C17: H4 1.083, H9 1.080, C14 1.332
C18: H5 1.093, H7 1.091, C8 1.527, C16 1.530
C19: N3 1.157, C16 1.468

Double bonds: C12=C15, C14=C17
Triple bond: N3#C19

SMILES: C=CCC[C@@H](C#N)CC=C

Atoms in the order of the SMILES: C12, C15, C8, C18, C16, C19, N3, C13, C14, C17

{"atoms": ["H", "N", "C", "N", "H", "O", "C", "C", "C", "H", "H", "H", "H", "O", "C", "C", "C"],
 "positions": [[2.583, -1.945, -0.423], [-0.043, -2.229, 1.363], [1.654, -0.041, -0.73], [-1.701, 2.925, 1.642], [1.199, -1.964, -1.519], [2.562, 0.44, -1.356], [1.576, -1.565, -0.577], [0.574, 0.792, -0.078], [0.692, -1.987, 0.505], [0.666, 0.733, 1.009], [0.713, 1.835, -0.364], [-2.897, 0.58, -0.139], [-1.979, -0.179, 1.17], [-0.98, -0.265, -1.538], [-1.971, 0.625, 0.428], [-0.805, 0.338, -0.507], [-1.844, 1.906, 1.116]]}

Bonds of each atom but hydrogen, with their lengths:
N2: C9 1.155
C3: O6 1.203, C7 1.534, C8 1.512
N4: C17 1.156
O6: C3 1.203
C7: H1 1.087, C3 1.534, H5 1.090, C9 1.460
C8: C3 1.512, H10 1.092, H11 1.090, C16 1.514
C9: N2 1.155, C7 1.460
O14: C16 1.207
C15: H12 1.087, H13 1.094, C16 1.522, C17 1.460
C16: C8 1.514, O14 1.207, C15 1.522
C17: N4 1.156, C15 1.460

Double bonds: C3=O6, O14=C16
Triple bonds: N2#C9, N4#C17

SMILES: N#CCC(=O)CC(=O)CC#N

Atoms in the order of the SMILES: N2, C9, C7, C3, O6, C8, C16, O14, C15, C17, N4